## Computed electron affinities of radicals (gas phase, 298.15 K, machine-learned potential, ±2 kJ/mol)

radical	anion	electron affinity (kJ/mol)
CC(C)CC=CC([O])=O	CC(C)CC=CC(=O)[O-]	326.3
CC(C)CC=C[CH]C#N	CC(C)CC=C[CH-]C#N	158.5
CC(C)CC=C[CH]C(=O)O	CC(C)CC=C[CH-]C(=O)O	172.4
CC(C)CC=CCC([O])=O	CC(C)CC=CCC(=O)[O-]	335.0
CC(C)CC=CC[NH]	CC(C)CC=CC[NH-]	83.1